Bonds broken and formed (computed, gas phase, 298.15 K, bond dissociation enthalpies in kJ/mol, machine-learned potential, ±2 kJ/mol):

N#CCC(O)CF + chloromethane (CCl) -> CCC#N + OC(Cl)CF: ΔH -9.8 kJ/mol
  broken: C-C in N#CCC(O)CF 332.9, C-Cl in chloromethane (CCl) 349.7
  formed: C-C in CCC#N 350.1, C-Cl in OC(Cl)CF 342.3

NC(=O)CC(O)CBr + water (O) -> OCBr + NC(=O)CCO: ΔH 66.9 kJ/mol
  broken: C-C in NC(=O)CC(O)CBr 361.8, O-H in water (O) 496.4
  formed: C-O in OCBr 397.4, C-H in NC(=O)CCO 393.9